# Reaction thermochemistry, computed (isolated molecules, 298.15 K, machine-learned potential, ±0.7 kcal/mol)

| reaction | type | ΔH (kcal/mol) |
| --- | --- | --- |
| CC(C)(C)C1CC(=O)N(N)C1 + chlorine, ClCl -> CC(C)(C)C1CC(=O)N(N)C1Cl + hydrogen chloride, Cl | chlorination of a saturated carbon | -32.9 |
| CC(C)(C)C1CC(=O)N(N)C1 + chlorine, ClCl -> CC(C)(CCl)C1CC(=O)N(N)C1 + hydrogen chloride, Cl | chlorination of a saturated carbon | -28.5 |
| CC(=O)NC1CC(S)CCC1=O + methanol, CO -> COC1(O)CCC(S)CC1NC(C)=O | addition of methanol to the carbonyl group | -10.2 |
| CC(=O)NC1CC(S)CCC1=O + methane, C -> ethane, CC + O=CNC1CC(S)CCC1=O | exchange of groups with methane | 9.1 |
| C=C(C)C=NOC(=O)COc1ccccc1 + hydrogen, [H][H] -> C=C(C)CNOC(=O)COc1ccccc1 | hydrogenation of the C=N bond | -15.7 |
| C=C(C)C=NOC(=O)COc1ccccc1 + hydrogen bromide, Br -> CC(C=NOC(=O)COc1ccccc1)CBr | addition of hydrogen bromide to the C=C bond | -11.0 |